## Conformers (computed, isolated molecules, atoms numbered as in the SMILES, hydrogens last, ±0.4 kJ/mol)

### O=C(O)[C@H]1O[C@@H]1C(F)(F)F

{"conformer": "1", "shape": "O1-C2-O3-H11 -1°; O1-C2-C4-O5 -32°; O5-C6-C7-F8 -164°", "relative_energy_kj_per_mol": 0.00}
{"conformer": "2", "shape": "O1-C2-O3-H11 -1°; O1-C2-C4-O5 150°; O5-C6-C7-F8 77°", "relative_energy_kj_per_mol": 0.66}
{"conformer": "3", "shape": "O1-C2-O3-H11 -174°; O1-C2-C4-O5 176°; O5-C6-C7-F8 77°; hydrogen bond O3-H···O5 2.05 Å", "relative_energy_kj_per_mol": 4.86}

### C=C[C@H](CN)N/C=C/OC

{"conformer": "1", "shape": "C1-C2-C3-C4 -98°; C2-C3-C4-N5 -175°; C3-C4-N5-H17 168°; C2-C3-N6-C7 -78°; C3-N6-C7-C8 17°; hydrogen bond N6-H···N5 2.22 Å", "relative_energy_kj_per_mol": 0.00}
{"conformer": "2", "shape": "C1-C2-C3-C4 -116°; C2-C3-C4-N5 -179°; C3-C4-N5-H17 -74°; C2-C3-N6-C7 -71°; C3-N6-C7-C8 -134°; hydrogen bond N6-H···N5 2.29 Å", "relative_energy_kj_per_mol": 2.84}
{"conformer": "3", "shape": "C1-C2-C3-C4 -112°; C2-C3-C4-N5 -58°; C3-C4-N5-H17 71°; C2-C3-N6-C7 -64°; C3-N6-C7-C8 -125°", "relative_energy_kj_per_mol": 4.06}
{"conformer": "4", "shape": "C1-C2-C3-C4 -111°; C2-C3-C4-N5 74°; C3-C4-N5-H17 177°; C2-C3-N6-C7 -157°; C3-N6-C7-C8 -10°", "relative_energy_kj_per_mol": 4.44}
{"conformer": "5", "shape": "C1-C2-C3-C4 -103°; C2-C3-C4-N5 61°; C3-C4-N5-H17 -52°; C2-C3-N6-C7 -63°; C3-N6-C7-C8 -12°", "relative_energy_kj_per_mol": 6.12}

### Nc1cc(NS(=O)(=O)c2ccc3cnoc3c2)nc(C(F)F)c1

{"conformer": "1", "shape": "H24-N1-C2-C3 162°; C3-C4-N5-S6 47°; C4-N5-S6-O7 170°; N5-S6-C9-C10 80°; N18-C19-C20-F21 -155°", "relative_energy_kj_per_mol": 0.00}
{"conformer": "2", "shape": "H24-N1-C2-C3 -162°; C3-C4-N5-S6 47°; C4-N5-S6-O7 -62°; N5-S6-C9-C10 76°; N18-C19-C20-F21 -160°", "relative_energy_kj_per_mol": 0.15}
{"conformer": "3", "shape": "H24-N1-C2-C3 19°; C3-C4-N5-S6 -50°; C4-N5-S6-O7 59°; N5-S6-C9-C10 -82°; N18-C19-C20-F21 88°", "relative_energy_kj_per_mol": 0.86}
{"conformer": "4", "shape": "H24-N1-C2-C3 -164°; C3-C4-N5-S6 54°; C4-N5-S6-O7 -54°; N5-S6-C9-C10 -84°; N18-C19-C20-F21 -93°", "relative_energy_kj_per_mol": 3.11}
{"conformer": "5", "shape": "H24-N1-C2-C3 -164°; C3-C4-N5-S6 54°; C4-N5-S6-O7 -55°; N5-S6-C9-C10 -86°; N18-C19-C20-F21 -111°", "relative_energy_kj_per_mol": 3.25}

### CCCCCP(C)C

{"conformer": "1", "shape": "C1-C2-C3-C4 -179°; C2-C3-C4-C5 179°; C3-C4-C5-P6 -178°; C4-C5-P6-C7 -76°", "relative_energy_kj_per_mol": 0.00}
{"conformer": "2", "shape": "C1-C2-C3-C4 179°; C2-C3-C4-C5 -179°; C3-C4-C5-P6 -68°; C4-C5-P6-C7 -76°", "relative_energy_kj_per_mol": 2.07}
{"conformer": "3", "shape": "C1-C2-C3-C4 177°; C2-C3-C4-C5 65°; C3-C4-C5-P6 174°; C4-C5-P6-C7 175°", "relative_energy_kj_per_mol": 2.18}
{"conformer": "4", "shape": "C1-C2-C3-C4 58°; C2-C3-C4-C5 60°; C3-C4-C5-P6 174°; C4-C5-P6-C7 175°", "relative_energy_kj_per_mol": 2.98}
{"conformer": "5", "shape": "C1-C2-C3-C4 58°; C2-C3-C4-C5 59°; C3-C4-C5-P6 177°; C4-C5-P6-C7 -76°", "relative_energy_kj_per_mol": 3.23}

### OB(O)c1ccc(F)[nH]1

{"conformer": "1", "shape": "H10-O1-B2-O3 180°; O1-B2-O3-H11 0°; O1-B2-C4-C5 0°", "relative_energy_kj_per_mol": 0.00}
{"conformer": "2", "shape": "H10-O1-B2-O3 0°; O1-B2-O3-H11 0°; O1-B2-C4-C5 0°", "relative_energy_kj_per_mol": 12.67}
{"conformer": "3", "shape": "H10-O1-B2-O3 0°; O1-B2-O3-H11 -179°; O1-B2-C4-C5 1°", "relative_energy_kj_per_mol": 16.31}

### CC(C)(C)[C@H]1C[C@@H]1CC(=O)O

{"conformer": "1", "shape": "C1-C2-C5-C6 -41°; C6-C7-C8-C9 -158°; C7-C8-C9-O10 -8°; C8-C9-O11-H27 179°", "relative_energy_kj_per_mol": 0.00}
{"conformer": "2", "shape": "C1-C2-C5-C6 -37°; C6-C7-C8-C9 -157°; C7-C8-C9-O10 -11°; C8-C9-O11-H27 178°", "relative_energy_kj_per_mol": 0.07}
{"conformer": "3", "shape": "C1-C2-C5-C6 85°; C6-C7-C8-C9 -146°; C7-C8-C9-O10 109°; C8-C9-O11-H27 178°", "relative_energy_kj_per_mol": 2.26}
{"conformer": "4", "shape": "C1-C2-C5-C6 85°; C6-C7-C8-C9 86°; C7-C8-C9-O10 10°; C8-C9-O11-H27 -179°", "relative_energy_kj_per_mol": 3.27}
{"conformer": "5", "shape": "C1-C2-C5-C6 -37°; C6-C7-C8-C9 77°; C7-C8-C9-O10 -111°; C8-C9-O11-H27 -178°", "relative_energy_kj_per_mol": 4.03}